Isomers, calculated (gas phase, 298.15 K)

**C20H23NO2 (±1.4 kJ/mol)**

isomer: ΔH relative to the lowest isomer listed (kJ/mol)
C=Cc1cccc(C#C[C@@H]2CC[C@@H]([N+](=O)[O-])[C@H]3CCC[C@@H]3C2)c1: 6.1
C=Cc1cccc(C#C[C@@H]2CC[C@@H]([N+](=O)[O-])[C@@H]3CCC[C@@H]3C2)c1: 4.0
C=Cc1cccc(C#C[C@@H]2CC[C@@H]([N+](=O)[O-])[C@H]3CCC[C@H]3C2)c1: 8.7
C=Cc1cccc(C#C[C@@H]2CC[C@@H]([N+](=O)[O-])[C@@H]3CCC[C@H]3C2)c1: 0.0

**C10H19BBrF3N4O3 (±1.3 kJ/mol)**

CN[C@H]1C[C@@H](NC)[C@@H](OC(F)(F)F)[C@@]2(N)[C@H](Br)N(B(O)O)[C@@H]12: 0.0
CN[C@@H]1C[C@@H](NC)[C@H]2N(B(O)O)[C@H](Br)[C@@]2(N)[C@H]1OC(F)(F)F: 1.2

**C10H18N4OS (±1.1 kJ/mol)**

CCO[C@@]1(N)SCCN1[C@@H](C)c1c[nH]cn1: 0.0
CCO[C@@]1(N)SCCN1[C@H](C)c1c[nH]cn1: 7.9

**C5H7F4NO (±2 kJ/mol)**

CN(CF)C(=O)CC(F)(F)F: 24.1
CN(CC(F)(F)F)C(=O)CF: 51.2
O=C(CCF)NCC(F)(F)F: 0.0
CO/C(CC(F)(F)F)=N/CF: 99.1

**C6H12NO2P (±0.8 kJ/mol)**

COC(=O)[C@@H]1N[C@H]1P(C)C: 0.0
COC(=O)[C@@H]1N[C@@H]1P(C)C: 9.4

**C15H14N2 (±3 kJ/mol)**

CCc1ccc2nc(-c3ccccc3)[nH]c2c1: 0.0
Cc1nc2ccc(Cc3ccccc3)cc2[nH]1: 5.8